Reaction energies (calculated, isolated molecules, 298.15 K, machine-learned potential, ±0.6 kcal/mol):

reaction	ΔH (kcal/mol)	Gibbs energy of reaction (kcal/mol)
Nc1ccc(CO)nc1 ⇌ Nc1ccc(C=O)nc1 + [H][H]	15.4	7.0
Nc1ccc(CO)nc1 + O[N+](=O)[O-] ⇌ Nc1cnc(CO)c([N+](=O)[O-])c1 + O	-27.1	-25.1
Nc1ccc(CO)nc1 + ClCl ⇌ Nc1ccc(C(O)Cl)nc1 + Cl	-34.2	-33.3
Nc1ccc(CO)nc1 + ClCl ⇌ Nc1cnc(CO)cc1Cl + Cl	-30.1	-29.5
Nc1ccc(CO)nc1 + O[N+](=O)[O-] ⇌ Nc1ccc(CO)nc1[N+](=O)[O-] + O	-30.9	-29.3
Nc1ccc(CO)nc1 + ClCl ⇌ Nc1ccc(CO)nc1Cl + Cl	-32.0	-31.3
C#CCC(=O)CC1CO1 + CN ⇌ C#CCC(CC1CO1)=NC + O	-1.0	0.1
C#CCC(=O)CC1CO1 + O ⇌ C#CCC(O)(O)CC1CO1	-9.3	2.7
C#CCC(=O)CC1CO1 + ClCl ⇌ C#CCC(=O)CC1OC1Cl + Cl	-31.0	-30.6
C#CCC(=O)CC1CO1 + [H][H] ⇌ C=CCC(=O)CC1CO1	-40.9	-32.4
C#CCC(=O)CC1CO1 + C#N ⇌ C#CCC(O)(C#N)CC1CO1	-13.2	-1.5
C#CCC(=O)CC1CO1 + [H][H] ⇌ C#CCC(O)CC1CO1	-18.3	-9.2
C#CCC(=O)CC1CO1 + O ⇌ C#CCC(=O)CC(O)CO	-23.6	-12.5
C#CCC(=O)CC1CO1 + NO ⇌ C#CCC(CC1CO1)=NO + O	-12.0	-10.2
CC(C)(C)CC(=O)CO + C ⇌ CC + CC(C)CC(=O)CO	4.3	2.7
CC(C)(C)CC(=O)CO + ClCl ⇌ CC(C)(C)C(Cl)C(=O)CO + Cl	-27.1	-26.2
CC(C)(C)CC(=O)CO + C#N ⇌ CC(C)(C)CC(O)(C#N)CO	-9.0	2.8
CC(C)(C)CC(=O)CO + [H][H] ⇌ CC(C)(C)CC(O)CO	-12.4	-3.8
CC(C)(C)CC(=O)CO + CN ⇌ CN=C(CO)CC(C)(C)C + O	-0.6	1.5
CC(C)(C)CC(=O)CO + CO ⇌ COC(O)(CO)CC(C)(C)C	-5.7	7.9
CC(C)(C)CC(=O)CO + C ⇌ CC(C)(C)CC=O + CCO	11.3	8.8
CC(C)(C)CC(=O)CO + O ⇌ CC(C)(C)CC(O)(O)CO	-2.4	9.8